## Conformers (computed, isolated molecules, atoms numbered as in the SMILES, hydrogens last, machine-learned potential, ±0.4 kJ/mol)

### CC(=O)NC(=O)CCC(=O)CC(=O)O

conformer: shape | relative energy (kJ/mol)
1: C1-C2-N4-C5 1°; C2-N4-C5-O6 1°; N4-C5-C7-C8 -178°; C5-C7-C8-C9 -63°; C7-C8-C9-O10 -35°; hydrogen bond O14-H···O10 1.75 Å | 0.0
2: C1-C2-N4-C5 1°; C2-N4-C5-O6 -2°; N4-C5-C7-C8 -178°; C5-C7-C8-C9 63°; C7-C8-C9-O10 31°; hydrogen bond O14-H···O10 1.75 Å | 0.0
3: C1-C2-N4-C5 179°; C2-N4-C5-O6 179°; N4-C5-C7-C8 -180°; C5-C7-C8-C9 63°; C7-C8-C9-O10 40° | 0.8
4: C1-C2-N4-C5 5°; C2-N4-C5-O6 1°; N4-C5-C7-C8 -83°; C5-C7-C8-C9 83°; C7-C8-C9-O10 -1°; hydrogen bond N4-H···O10 2.11 Å | 3.8
5: C1-C2-N4-C5 1°; C2-N4-C5-O6 1°; N4-C5-C7-C8 174°; C5-C7-C8-C9 175°; C7-C8-C9-O10 -10° | 6.5

### CC(=O)NC(=O)CCC(=O)OC(F)(F)F

1: C1-C2-N4-C5 2°; C2-N4-C5-O6 0°; N4-C5-C7-C8 169°; C5-C7-C8-C9 -66°; C7-C8-C9-O10 -15° | 0.0
2: C1-C2-N4-C5 179°; C2-N4-C5-O6 179°; N4-C5-C7-C8 179°; C5-C7-C8-C9 57°; C7-C8-C9-O10 -151° | 3.9
3: C1-C2-N4-C5 1°; C2-N4-C5-O6 0°; N4-C5-C7-C8 -175°; C5-C7-C8-C9 -179°; C7-C8-C9-O10 2° | 4.4
4: C1-C2-N4-C5 4°; C2-N4-C5-O6 0°; N4-C5-C7-C8 -88°; C5-C7-C8-C9 80°; C7-C8-C9-O10 7°; hydrogen bond N4-H···O10 2.24 Å | 5.3
5: C1-C2-N4-C5 1°; C2-N4-C5-O6 1°; N4-C5-C7-C8 -171°; C5-C7-C8-C9 -177°; C7-C8-C9-O10 -107° | 9.8